**Bond lengths and angles of C=CO[C@H](F)/C=C/Cl (calculated, gas phase, atoms numbered as in the SMILES, hydrogens last)**

| bond | length (Å) |
| --- | --- |
| C1=C2 | 1.330 |
| C2-O3 | 1.370 |
| O3-C4 | 1.384 |
| C4-F5 | 1.385 |
| C4-C6 | 1.486 |
| C6=C7 | 1.327 |
| C7-Cl8 | 1.719 |

| angle | value (degrees) |
| --- | --- |
| C1-C2-O3 | 127.3 |
| C2-O3-C4 | 116.7 |
| O3-C4-F5 | 109.3 |
| O3-C4-C6 | 108.4 |
| F5-C4-C6 | 108.9 |
| C4-C6-C7 | 120.6 |
| C6-C7-Cl8 | 122.9 |